**Conformers (computed, isolated molecules, atoms numbered as in the SMILES, hydrogens last, ±0.1 kcal/mol)**

CC(=O)/C=C/N(C(=O)n1ncnn1)c1sncc1F:

conformer,shape,energy above the lowest (kcal/mol)
1,C1-C2-C4-C5 0°; C4-C5-N6-C7 -172°; C5-N6-C7-O8 8°; N6-C7-N9-N10 -144°; C5-N6-C14-S15 -101°,0.00
2,C1-C2-C4-C5 -1°; C4-C5-N6-C7 167°; C5-N6-C7-O8 -7°; N6-C7-N9-N10 146°; C5-N6-C14-S15 -71°,0.29
3,C1-C2-C4-C5 0°; C4-C5-N6-C7 168°; C5-N6-C7-O8 -7°; N6-C7-N9-N10 -43°; C5-N6-C14-S15 -71°,0.48
4,C1-C2-C4-C5 174°; C4-C5-N6-C7 166°; C5-N6-C7-O8 -9°; N6-C7-N9-N10 147°; C5-N6-C14-S15 -70°,0.48
5,C1-C2-C4-C5 -178°; C4-C5-N6-C7 -168°; C5-N6-C7-O8 8°; N6-C7-N9-N10 43°; C5-N6-C14-S15 70°,0.73

CC(=O)/C=C\N(C(=O)n1ncnn1)c1sncc1F:

conformer,shape,energy above the lowest (kcal/mol)
1,C1-C2-C4-C5 157°; C4-C5-N6-C7 155°; C5-N6-C7-O8 -15°; N6-C7-N9-N10 -46°; C5-N6-C14-S15 -54°,0.00
2,C1-C2-C4-C5 171°; C4-C5-N6-C7 42°; C5-N6-C7-O8 -155°; N6-C7-N9-N10 -159°; C5-N6-C14-S15 43°,0.10
3,C1-C2-C4-C5 179°; C4-C5-N6-C7 -44°; C5-N6-C7-O8 -25°; N6-C7-N9-N10 159°; C5-N6-C14-S15 -51°,0.36

N#C[C@](N)(Cc1ccc(Cl)cc1)C(=O)O:

conformer,shape,energy above the lowest (kcal/mol)
1,C2-C3-N4-H16 -83°; C2-C3-C5-C6 66°; C3-C5-C6-C7 98°; C2-C3-C13-O14 41°; C3-C13-O15-H24 5°; hydrogen bond O15-H···N4 1.93 Å,0.00
2,C2-C3-N4-H16 -62°; C2-C3-C5-C6 66°; C3-C5-C6-C7 -87°; C2-C3-C13-O14 111°; C3-C13-O15-H24 180°,0.36
3,C2-C3-N4-H16 174°; C2-C3-C5-C6 -180°; C3-C5-C6-C7 91°; C2-C3-C13-O14 -123°; C3-C13-O15-H24 -179°,0.54
4,C2-C3-N4-H16 52°; C2-C3-C5-C6 -67°; C3-C5-C6-C7 83°; C2-C3-C13-O14 -167°; C3-C13-O15-H24 177°,1.04

O=S(=O)(NCCO)c1cccc(S)c1:

conformer,shape,energy above the lowest (kcal/mol)
1,O1-S2-N4-C5 171°; S2-N4-C5-C6 78°; N4-C5-C6-O7 -82°; C5-C6-O7-H20 68°; O1-S2-C8-C9 162°; hydrogen bond O7-H···O3 1.91 Å,0.00
2,O1-S2-N4-C5 -178°; S2-N4-C5-C6 -174°; N4-C5-C6-O7 -61°; C5-C6-O7-H20 172°; O1-S2-C8-C9 -154°,0.25
3,O1-S2-N4-C5 -174°; S2-N4-C5-C6 -155°; N4-C5-C6-O7 63°; C5-C6-O7-H20 -46°; O1-S2-C8-C9 30°,1.00
4,O1-S2-N4-C5 -175°; S2-N4-C5-C6 -156°; N4-C5-C6-O7 64°; C5-C6-O7-H20 -47°; O1-S2-C8-C9 -156°,1.25
5,O1-S2-N4-C5 -29°; S2-N4-C5-C6 -176°; N4-C5-C6-O7 -60°; C5-C6-O7-H20 172°; O1-S2-C8-C9 -170°,1.62

O=C(NC1CCCCC1)[C@]12OCC[C@@H]1CCNCS2:

conformer,shape,energy above the lowest (kcal/mol)
1,O1-C2-N3-C4 2°; C2-N3-C4-C5 154°; O1-C2-C10-O11 177°; N3 on C4 equatorial,0.00
2,O1-C2-N3-C4 5°; C2-N3-C4-C5 -65°; O1-C2-C10-O11 177°; N3 on C4 equatorial; hydrogen bond N3-H···O11 2.03 Å,1.53
3,O1-C2-N3-C4 4°; C2-N3-C4-C5 -83°; O1-C2-C10-O11 179°; N3 on C4 equatorial,1.65
4,O1-C2-N3-C4 6°; C2-N3-C4-C5 -127°; O1-C2-C10-O11 178°; N3 on C4 equatorial; hydrogen bond N3-H···O11 2.04 Å,1.82
5,O1-C2-N3-C4 3°; C2-N3-C4-C5 158°; O1-C2-C10-O11 178°; N3 on C4 axial; hydrogen bond N3-H···O11 2.05 Å,2.18

C[S@](=O)C(=O)C(=O)S:

conformer,shape,energy above the lowest (kcal/mol)
1,C1-S2-C4-O5 113°; S2-C4-C6-O7 2°; C4-C6-S8-H12 1°,0.00
2,C1-S2-C4-O5 -8°; S2-C4-C6-O7 23°; C4-C6-S8-H12 -3°,2.62
3,C1-S2-C4-O5 -13°; S2-C4-C6-O7 27°; C4-C6-S8-H12 178°,2.99
4,C1-S2-C4-O5 -94°; S2-C4-C6-O7 -51°; C4-C6-S8-H12 5°,3.54
5,C1-S2-C4-O5 -91°; S2-C4-C6-O7 -59°; C4-C6-S8-H12 -178°,3.66